Reaction enthalpies from bond strengths, calculated (gas phase, 298.15 K, bond dissociation enthalpies in kcal/mol, ±0.5 kcal/mol)

C=CC=CC=CC1CC1 + hydrogen ([H][H]) -> vinylcyclopropane (C=CC1CC1) + 1,3-butadiene (C=CC=C): ΔH -0.4 kcal/mol
  broken: C-C in C=CC=CC=CC1CC1 117.6, H-H in hydrogen ([H][H]) 104.1
  formed: C-H in vinylcyclopropane (C=CC1CC1) 110.3, C-H in 1,3-butadiene (C=CC=C) 111.8

C=CC(=O)OCC1CC1 + ammonia (N) -> NC=CC(=O)OCC1CC1 + hydrogen ([H][H]): ΔH 3.7 kcal/mol
  broken: C-H in C=CC(=O)OCC1CC1 112.3, N-H in ammonia (N) 107.2
  formed: C-N in NC=CC(=O)OCC1CC1 111.7, H-H in hydrogen ([H][H]) 104.1